Calculated enthalpies of isomers (isolated molecules, 298.15 K):

**C3H6F2O3Si (±0.4 kcal/mol)**

| isomer | enthalpy above the lowest of these (kcal/mol) |
| --- | --- |
| O=C(O)CO[SiH2]C(F)F | 3.8 |
| O=C(O)[SiH2]OCC(F)F | 0.0 |

**C9H14F2O3 (±0.2 kcal/mol)**

| isomer | enthalpy above the lowest of these (kcal/mol) |
| --- | --- |
| OCC/C=C\[C@@H]1CCO[C@@H](C(F)F)O1 | 4.5 |
| OCC/C=C/[C@@H]1CCO[C@@H](C(F)F)O1 | 4.3 |
| OCC/C=C\[C@@H]1CCO[C@H](C(F)F)O1 | 2.5 |
| OCC/C=C/[C@@H]1CCO[C@H](C(F)F)O1 | 0.0 |

**C13H20O2SSi (±0.7 kcal/mol)**

| isomer | enthalpy above the lowest of these (kcal/mol) |
| --- | --- |
| COc1ccc(COC(=S)C[Si](C)(C)C)cc1 | 14.5 |
| COc1ccc(CSC(=O)C[Si](C)(C)C)cc1 | 0.0 |

**C13H11N (±0.2 kcal/mol)**

| isomer | enthalpy above the lowest of these (kcal/mol) |
| --- | --- |
| C#CC[C@@H]1C[C@@H]1c1ccc(C#N)cc1 | 0.6 |
| C#CC[C@@H]1C[C@H]1c1ccc(C#N)cc1 | 0.0 |

**C6H9NO3 (±0.5 kcal/mol)**

| isomer | enthalpy above the lowest of these (kcal/mol) |
| --- | --- |
| C#C[C@@H](O)C(=O)OCCN | 37.8 |
| C#CCOC(=O)[C@@H](O)CN | 35.1 |
| C#CCN(CCO)C(=O)O | 23.8 |
| CCCOC(=O)[C@@H](O)C#N | 0.5 |
| CC[C@@H](O)C(=O)OCC#N | 0.0 |

**C7H10ClF4N5O5S2 (±0.3 kcal/mol)**

| isomer | enthalpy above the lowest of these (kcal/mol) |
| --- | --- |
| C[C@@](F)(OCn1nnnc1C(F)(F)F)[C@@](Cl)(S(C)(=O)=O)S(N)(=O)=O | 1.9 |
| C[C@@](F)(OCn1nnnc1C(F)(F)F)[C@](Cl)(S(C)(=O)=O)S(N)(=O)=O | 0.0 |

**C10H12O (±0.2 kcal/mol)**

| isomer | enthalpy above the lowest of these (kcal/mol) |
| --- | --- |
| C#C[C@@H]1CC[C@H](CC=C)C1=O | 0.2 |
| C#C[C@@H]1CC[C@@H](CC=C)C1=O | 0.0 |

**C7H16NO4P (±0.6 kcal/mol)**

| isomer | enthalpy above the lowest of these (kcal/mol) |
| --- | --- |
| COP(=O)(OC)O/C=C\CN(C)C | 58.5 |
| COP(=O)(OC)[C@@H]1C[C@@H](CN)CO1 | 58.5 |
| COP(=O)(OC)O[C@@H]1CCC[C@H]1N | 28.4 |
| COP(=O)(OC)[C@@H](C)CCC(N)=O | 24.4 |
| CC(C)(C)CNC(=O)CP(=O)(O)O | 0.0 |